# Conformers of CC(C)(CCCc1nccc2[nH]cnc12)c1ccncc1 (calculated, isolated molecules, atoms numbered as in the SMILES, hydrogens last, machine-learned potential, ±0.004 eV)

conformer,shape,relative energy (eV)
1,C1-C2-C4-C5 60°; C2-C4-C5-C6 151°; C4-C5-C6-C7 -65°; C5-C6-C7-N8 110°; C1-C2-C16-C17 -180°,0.000
2,C1-C2-C4-C5 47°; C2-C4-C5-C6 55°; C4-C5-C6-C7 58°; C5-C6-C7-N8 21°; C1-C2-C16-C17 2°,0.067
3,C1-C2-C4-C5 -179°; C2-C4-C5-C6 177°; C4-C5-C6-C7 62°; C5-C6-C7-N8 64°; C1-C2-C16-C17 -120°,0.144
4,C1-C2-C4-C5 -64°; C2-C4-C5-C6 -174°; C4-C5-C6-C7 -63°; C5-C6-C7-N8 103°; C1-C2-C16-C17 -2°,0.154
5,C1-C2-C4-C5 65°; C2-C4-C5-C6 179°; C4-C5-C6-C7 -179°; C5-C6-C7-N8 97°; C1-C2-C16-C17 -178°,0.162